Geometry (calculated, gas phase, Å, at the energy minimum)

O=C(Nc1cc2ncncc2cn1)S[C@H]1C[C@@]1(/C=N/O)C(O)(F)F, C13H11F2N5O3S

35
O=C(Nc1cc2ncncc2cn1)S[C@H]1C[C@@]1(/C=N/O)C(O)(F)F
H 0.2299 1.9513 -0.6481
N 3.6090 3.5450 1.2316
H 1.6452 3.9437 0.7531
O 3.3563 4.3711 2.3296
H 4.0121 1.8437 -2.2151
N 0.2961 -1.7493 -0.5877
C -4.5731 -4.0105 0.6760
O 0.2780 0.3895 0.2085
H 4.2083 4.4030 2.7698
H 0.8523 -2.4421 -1.0655
H 3.2506 0.9355 0.6465
C 1.5237 2.8896 -1.6810
C -3.3302 -3.4239 0.3597
H -5.9778 -1.5564 2.2229
H -1.7097 -0.4597 0.7935
S 2.3933 -0.3375 -1.2215
C 2.5700 3.4313 0.5057
C -2.2896 -4.0750 -0.3369
H 4.8054 2.3696 -0.6397
C -0.9677 -2.2139 -0.2100
O 0.2704 2.7505 -1.2043
C 0.8207 -0.5087 -0.4109
C 2.6079 2.5453 -0.6839
F 1.6667 4.1828 -2.0454
N -5.5071 -3.3622 1.3292
H -4.7872 -5.0320 0.3795
N -4.0928 -1.4201 1.4566
C -1.8975 -1.4722 0.4817
C -3.1247 -2.0961 0.7765
F 1.6915 2.1708 -2.8248
C 3.0069 1.1019 -0.3930
H -2.4157 -5.0995 -0.6681
C 3.9256 2.0157 -1.1531
N -1.1469 -3.4997 -0.6162
C -5.2002 -2.0817 1.6849

Rotational constants (GHz): 0.460, 0.093, 0.088

O=C(Nc1cc2ncnnc2cn1)c1cnn[nH]1, C9H6N8O

24
O=C(Nc1cc2ncnnc2cn1)c1cnn[nH]1
N -1.8672 -3.9969 0.0857
C -0.8252 -1.7963 -0.0087
N 2.4845 4.3255 -1.4133
N -2.6724 -4.2429 2.0366
N -0.5592 -0.6796 0.7304
H -1.6406 -4.2415 -0.8646
N 1.8381 2.2047 -2.3531
C 1.3502 2.8439 -0.1107
C 0.7633 2.5182 1.1367
C 2.3974 3.3873 -2.4068
H 2.8561 3.6889 -3.3377
C 0.6401 0.6723 -0.9236
N 1.9563 4.0473 -0.2603
H -0.8788 -0.6429 1.6853
C 0.1095 0.4738 0.3301
H 0.8083 3.2367 1.9453
O -0.4969 -1.9565 -1.1697
C -1.5651 -2.8433 0.7161
N -2.5304 -4.8336 0.8787
C 1.2828 1.9040 -1.1512
H -2.0950 -2.3592 2.8261
C -2.0922 -3.0173 1.9755
N 0.1648 1.3781 1.3524
H 0.5716 -0.0707 -1.6994

Rotational constants (GHz): 1.719, 0.174, 0.158

O=C(Nc1cc[nH]c1)N[C@H]1CCCCCSC1, C12H19N3OS

36
O=C(Nc1cc[nH]c1)N[C@H]1CCCCCSC1
H 0.8749 -0.9790 -3.6453
O -2.0796 1.0174 0.0105
H 3.3829 -2.2752 -1.2376
H 0.0742 2.4628 1.7928
H 2.3009 -0.3721 -1.0115
H -1.0644 -1.3645 0.2985
S 1.1228 -2.1255 0.8106
N -3.8881 3.5005 2.8813
C -1.9082 2.7942 2.2125
H -4.8799 3.6213 2.9393
H 1.6440 0.8177 -2.1132
H 1.1544 -4.1858 -0.3832
N -0.8502 2.1511 1.5579
C 1.7475 -2.6583 -2.6224
C 0.1724 -0.2178 -1.0116
C 1.9122 -3.4314 -0.1638
H -0.4133 -2.3240 -1.0146
C 1.5068 -0.1995 -1.7431
H 2.1172 -3.1398 -3.5289
H -3.2747 4.7880 4.4653
C -2.9747 4.1121 3.6858
H 0.7509 -3.0722 -2.4657
H -3.7896 2.1139 1.2374
H -0.6377 0.0064 -1.7068
H 3.2246 -3.9435 -1.7309
C 2.6512 -3.0583 -1.4459
C -1.7251 3.6935 3.2982
H 0.9811 0.8345 0.5917
N 0.2008 0.8750 -0.0467
H 2.6108 -3.8769 0.5457
C -3.2573 2.6880 1.9686
C 1.6722 -1.1565 -2.9189
H 2.6020 -0.8755 -3.4194
H -0.7899 3.9920 3.7402
C -0.9959 1.3202 0.4804
C -0.1754 -1.5330 -0.3074

Rotational constants (GHz): 1.215, 0.164, 0.157

O=C(Nc1cc[nH]c1)N[C@H]1CCCCS1, C10H15N3OS

30
O=C(Nc1cc[nH]c1)N[C@H]1CCCCS1
C 1.0176 3.1744 1.9277
H 1.7651 3.3974 2.6919
C -0.0566 -2.2763 -1.7855
O -0.6778 -2.3237 0.9803
H 0.7225 4.1219 1.4719
C 0.2680 -3.4309 -3.6838
C -0.3090 -3.6013 -1.5171
H 2.5142 2.7632 0.4081
N -0.1072 -4.2868 -2.6914
H 1.9596 1.3313 1.2825
H -0.6033 -4.0832 -0.6065
C -1.2931 2.1526 1.5880
H -0.2163 -5.2764 -2.7940
H -1.6684 3.0557 1.1063
H -0.6111 3.1889 3.3335
H 0.4742 -3.7798 -4.6789
H -2.1319 1.6915 2.1165
N -0.1455 -1.1769 -0.9211
C -0.8337 1.1972 0.4917
H -1.6372 1.0537 -0.2354
C 0.3080 -2.1642 -3.1550
H 0.2663 -0.3108 -1.2351
H 0.5657 -1.2616 -3.6821
H -0.7771 -0.2112 2.0262
C -0.4406 -1.2766 0.4032
S 0.4988 1.9681 -0.4948
N -0.4416 -0.0638 1.0875
C 1.6469 2.2883 0.8634
C -0.1929 2.5170 2.5836
H 0.1362 1.6223 3.1181

Rotational constants (GHz): 1.353, 0.262, 0.235

O=C(Nc1cc[nH]c1)Nc1cnccn1, C9H9N5O

24
O=C(Nc1cc[nH]c1)Nc1cnccn1
N 3.8757 1.5270 -1.7602
H -1.3546 -2.7650 0.1128
H 2.8692 3.0808 -0.8657
N 1.7332 -0.0781 -0.9534
N -0.6684 -0.0095 0.3596
C -2.8769 -0.1882 1.5175
H 0.8197 2.8039 0.1891
N -3.7262 -1.2443 1.7407
C -0.4605 1.3082 0.5430
O -1.2095 2.0744 1.1207
H -3.0859 0.8068 1.8556
N 0.7369 1.8180 0.0086
C 3.8384 0.2105 -2.0349
C -2.0106 -2.0802 0.6219
C 1.7652 1.2203 -0.6815
H 2.7507 -1.6312 -1.8542
C 2.7794 -0.5734 -1.6331
H 4.6722 -0.2049 -2.5808
H 0.0482 -0.5191 -0.1427
H -4.5978 -1.1750 2.2275
C -3.2144 -2.3889 1.2053
C -1.8013 -0.6887 0.8214
H -3.7368 -3.3252 1.2773
C 2.8543 2.0216 -1.0947

Rotational constants (GHz): 1.646, 0.297, 0.251

O=C(Nc1cc[nH]c1)c1cc([N+](=O)[O-])cnn1, C9H7N5O3

24
O=C(Nc1cc[nH]c1)c1cc([N+](=O)[O-])cnn1
H 0.0714 0.0059 -1.6370
C -0.2366 3.8190 0.6704
H 0.3322 -5.2088 -1.1239
N 0.0796 -0.7234 -0.9404
O -0.3419 3.0598 4.1405
C -0.2495 3.0721 1.8448
H 0.4034 -4.5243 -3.5304
H 0.1582 -3.2909 0.5004
H 0.2580 -1.8185 -3.5791
N 0.2954 -4.2525 -1.4184
N -0.0791 1.9200 -0.6035
H -0.1782 1.0678 2.6561
C 0.1721 -2.0557 -1.3542
H -0.2948 4.8959 0.6902
N -0.1536 3.2461 -0.5261
C -0.0876 1.1773 0.4986
O -0.4147 4.9762 3.1197
C -0.1737 1.7076 1.7876
C 0.0012 -0.3169 0.3378
C 0.1986 -3.1836 -0.5653
N -0.3430 3.7577 3.1414
C 0.2549 -2.4587 -2.7140
O -0.0021 -1.0432 1.3197
C 0.3297 -3.8288 -2.7149

Rotational constants (GHz): 1.639, 0.192, 0.172